A distorted molecule, computed positions (Å) and forces (meV/Å, ±9). Atoms in the order of the SMILES, hydrogens last

OCCC#C[C@H]1CO1:

Energy above the relaxed shape: 285 meV

Positions:
O1 -1.362 0.442 -2.223
C2 -1.177 1.687 -1.561
C3 -1.221 1.594 -0.063
C4 -0.223 0.638 0.476
C5 0.620 -0.189 0.791
C6 1.596 -1.096 1.173
C7 1.327 -2.522 1.362
O8 2.045 -2.055 0.210
H9 -0.654 -0.177 -1.904
H10 -0.183 2.068 -1.832
H11 -1.953 2.323 -1.892
H12 -2.247 1.219 0.223
H13 -1.109 2.550 0.411
H14 2.382 -0.698 1.829
H15 0.315 -2.873 1.064
H16 1.864 -3.112 2.027

Forces:
O1 742 -740 724
C2 1657 -851 -323
C3 -1202 -1707 1164
C4 579 -449 -106
C5 -2514 2312 -1043
C6 1930 -1161 1452
C7 -2174 351 -2153
O8 264 94 199
H9 -1000 926 -415
H10 -316 319 -151
H11 -636 697 -475
H12 946 319 -165
H13 172 549 65
H14 -146 -67 -491
H15 768 187 570
H16 929 -781 1146

Bond to hydrogen, length, relaxed length, force on H away from its neighbour:
O1–H9 0.993 0.962 -1423
C2–H10 1.098 1.092 -138
C2–H11 1.057 1.088 1036
C3–H12 1.129 1.090 -1007
C3–H13 1.073 1.091 536
C6–H14 1.098 1.082 -422
C7–H15 1.112 1.081 -911
C7–H16 1.039 1.082 1658